Computed conformers (isolated molecules, atoms numbered as in the SMILES, hydrogens last, machine-learned potential, ±0.4 kJ/mol):

**C#C[C@H]1C=C1Oc1ccccc1**

| conformer | shape | ΔE (kJ/mol) |
| --- | --- | --- |
| 1 | C4-C5-O6-C7 0°; C5-O6-C7-C8 0° | 0.0 |
| 2 | C4-C5-O6-C7 2°; C5-O6-C7-C8 8° | 0.0 |
| 3 | C4-C5-O6-C7 -4°; C5-O6-C7-C8 -14° | 0.1 |
| 4 | C4-C5-O6-C7 -169°; C5-O6-C7-C8 37° | 2.6 |

**C#C[C@H]1C=C1S(C)(=O)=O**

| conformer | shape | ΔE (kJ/mol) |
| --- | --- | --- |
| 1 | C4-C5-S6-C7 124° | 0.0 |
| 2 | C4-C5-S6-C7 -141° | 4.9 |